# Electron affinities of radicals, computed (isolated molecules, 298.15 K, from a machine-learned potential, ±2 kJ/mol)

| radical | anion | electron affinity (kJ/mol) |
| --- | --- | --- |
| CC(=O)OCNC(=O)[C](N)O | CC(=O)OCNC(=O)[C-](N)O | 112 |
| CC(=O)OCNC(=O)C([NH])O | CC(=O)OCNC(=O)C([NH-])O | 182 |
| [CH2]C(=O)OCNC(=O)C(N)O | [CH2-]C(=O)OCNC(=O)C(N)O | 217 |
| CC1SCC(C[O])S1 | CC1SCC(C[O-])S1 | 221 |
| COc1cccc2cc(C[O])[nH]c12 | COc1cccc2cc(C[O-])[nH]c12 | 243 |
| CC(=O)OCNC(=O)C(N)[O] | CC(=O)OCNC(=O)C(N)[O-] | 268 |
| COc1cccc2c1[N]C(CO)=C2 | COc1cccc2cc(CO)[n-]c12 | 272 |
| CC(=O)OC[N]C(=O)C(N)O | CC(=O)OC[N-]C(=O)C(N)O | 343 |